# Proton affinities, computed (gas phase, 298.15 K, from a machine-learned potential, ±2 kJ/mol)

## NC1CN(N)CCO1

{"ion_formed": "NC1C[NH+](N)CCO1", "atom": "N", "proton_affinity_kj_per_mol": 931.3}
{"ion_formed": "NN1CCOC([NH3+])C1", "atom": "N", "proton_affinity_kj_per_mol": 917.5}
{"ion_formed": "NC1CN([NH3+])CCO1", "atom": "N", "proton_affinity_kj_per_mol": 917.1}

## NCC1CN(F)CCO1

{"ion_formed": "[NH3+]CC1CN(F)CCO1", "atom": "N", "proton_affinity_kj_per_mol": 918.7}
{"ion_formed": "NCC1C[NH+](F)CCO1", "atom": "N", "proton_affinity_kj_per_mol": 907.2}

## NCC1CN(N)CCO1

{"ion_formed": "NCC1C[NH+](N)CCO1", "atom": "N", "proton_affinity_kj_per_mol": 957.4}
{"ion_formed": "NN1CCOC(C[NH3+])C1", "atom": "N", "proton_affinity_kj_per_mol": 947.1}
{"ion_formed": "NCC1CN([NH3+])CCO1", "atom": "N", "proton_affinity_kj_per_mol": 944.2}

## NCC1CN(S)CCO1

{"ion_formed": "[NH3+]CC1CN(S)CCO1", "atom": "N", "proton_affinity_kj_per_mol": 933.8}
{"ion_formed": "NCC1C[NH+](S)CCO1", "atom": "N", "proton_affinity_kj_per_mol": 925.0}
{"ion_formed": "NCC1CN([SH2+])CCO1", "atom": "S", "proton_affinity_kj_per_mol": 794.7}

## NCC1CNCCO1

{"ion_formed": "NCC1C[NH2+]CCO1", "atom": "N", "proton_affinity_kj_per_mol": 966.6}
{"ion_formed": "[NH3+]CC1CNCCO1", "atom": "N", "proton_affinity_kj_per_mol": 957.8}

## NCN1CCOC(N)C1

{"ion_formed": "NC[NH+]1CCOC(N)C1", "atom": "N", "proton_affinity_kj_per_mol": 968.2}
{"ion_formed": "NCN1CCOC([NH3+])C1", "atom": "N", "proton_affinity_kj_per_mol": 951.2}
{"ion_formed": "NC1CN(C[NH3+])CCO1", "atom": "N", "proton_affinity_kj_per_mol": 916.7}

## NCN1CCOC(O)C1

{"ion_formed": "NC[NH+]1CCOC(O)C1", "atom": "N", "proton_affinity_kj_per_mol": 970.2}
{"ion_formed": "[NH3+]CN1CCOC(O)C1", "atom": "N", "proton_affinity_kj_per_mol": 949.7}

## NCN1CCOC(S)C1

{"ion_formed": "NC[NH+]1CCOC(S)C1", "atom": "N", "proton_affinity_kj_per_mol": 954.5}
{"ion_formed": "[NH3+]CN1CCOC(S)C1", "atom": "N", "proton_affinity_kj_per_mol": 929.7}
{"ion_formed": "NCN1CC[OH+]C(S)C1", "atom": "O", "proton_affinity_kj_per_mol": 832.3}
{"ion_formed": "NCN1CCOC([SH2+])C1", "atom": "S", "proton_affinity_kj_per_mol": 826.0}